Reaction enthalpies from bond strengths, computed (isolated molecules, 298.15 K, bond dissociation enthalpies in kJ/mol, from a machine-learned potential, ±2 kJ/mol)

CSC(C)CCCN + N → NCCN + CSC(C)C; broken C-C in CSC(C)CCCN 368.8, N-H in N 448.6; formed C-N in NCCN 362.8, C-H in CSC(C)C 420.6; ΔH 817.4 - 783.4 = 34.0 kJ/mol

CSC(C)CCCO + ClCl → OCCCl + CSC(C)CCl; broken C-C in CSC(C)CCCO 371.2, Cl-Cl in ClCl 242.0; formed C-Cl in OCCCl 360.0, C-Cl in CSC(C)CCl 352.6; ΔH 613.2 - 712.6 = -99.4 kJ/mol